## Bond strengths, computed (gas phase, 298.15 K, some bonds left out, ±0.5 kcal/mol)

### O=C(Cc1ccc(C(F)(F)F)cc1)OO[N+](=O)[O-]

bond	radicals formed	bond dissociation enthalpy (kcal/mol)
C-F	O=C(Cc1ccc([C](F)F)cc1)OO[N+](=O)[O-] + fluorine atom, [F]	118.8
C-H	O=C(Cc1c[c]c(C(F)(F)F)cc1)OO[N+](=O)[O-] + hydrogen atom, [H]	114.4
C-H	O=C(Cc1[c]cc(C(F)(F)F)cc1)OO[N+](=O)[O-] + hydrogen atom, [H]	113.7
C-C	O=C(Cc1cc[c]cc1)OO[N+](=O)[O-] + F[C](F)F	110.3
C-C	[CH2]C(=O)OO[N+](=O)[O-] + FC(F)(F)c1cc[c]cc1	98.6
C-H	O=C([CH]c1ccc(C(F)(F)F)cc1)OO[N+](=O)[O-] + hydrogen atom, [H]	84.8
O-O	[O]C(=O)Cc1ccc(C(F)(F)F)cc1 + [O][N+](=O)[O-]	30.4
N-O	[O]OC(=O)Cc1ccc(C(F)(F)F)cc1 + O=[N+][O-]	28.9

### C=CC1CC(SC)CCC1=O

bond	radicals formed	bond dissociation enthalpy (kcal/mol)
C-H	[CH]=CC1CC(SC)CCC1=O + hydrogen atom, [H]	111.0
C-H	C=[C]C1CC(SC)CCC1=O + hydrogen atom, [H]	108.1
C-H	C=CC1[CH]C(SC)CCC1=O + hydrogen atom, [H]	97.7
C-H	C=CC1CC(SC)[CH]CC1=O + hydrogen atom, [H]	97.4
C-H	[CH2]SC1CCC(=O)C(C=C)C1 + hydrogen atom, [H]	93.6
C-H	C=CC1C[C](SC)CCC1=O + hydrogen atom, [H]	92.2
C-H	C=CC1CC(SC)C[CH]C1=O + hydrogen atom, [H]	91.9
C-C	vinyl radical, [CH]=C + CSC1C[CH]C(=O)CC1	91.5
C-H	C=C[C]1CC(SC)CCC1=O + hydrogen atom, [H]	78.7
C-S	C=CC1CC([S])CCC1=O + methyl radical, [CH3]	73.9
C-S	C=CC1C[CH]CCC1=O + C[S]	72.4

### CN(C)C(=O)C(=O)c1ccc(C(F)(F)F)cc1

bond	radicals formed	bond dissociation enthalpy (kcal/mol)
C-F	CN(C)C(=O)C(=O)c1ccc([C](F)F)cc1 + fluorine atom, [F]	116.5
C-H	CN(C)C(=O)C(=O)c1c[c]c(C(F)(F)F)cc1 + hydrogen atom, [H]	114.2
C-H	CN(C)C(=O)C(=O)c1[c]cc(C(F)(F)F)cc1 + hydrogen atom, [H]	113.9
C-C	CN(C)C(=O)C(=O)c1cc[c]cc1 + F[C](F)F	109.6
C-C	CN(C)C(=O)[C]=O + FC(F)(F)c1cc[c]cc1	97.2
C-H	[CH2]N(C)C(=O)C(=O)c1ccc(C(F)(F)F)cc1 + hydrogen atom, [H]	93.2
C-N	methyl radical, [CH3] + C[N]C(=O)C(=O)c1ccc(C(F)(F)F)cc1	92.3
C-N	C[N]C + O=[C]C(=O)c1ccc(C(F)(F)F)cc1	90.4
C-C	CN(C)[C]=O + O=[C]c1ccc(C(F)(F)F)cc1	75.9

### NC(=O)CC(O)Cc1ccccc1

bond	radicals formed	bond dissociation enthalpy (kcal/mol)
N-H	[NH]C(=O)CC(O)Cc1ccccc1 + hydrogen atom, [H]	114.2
C-H	NC(=O)CC(O)Cc1cc[c]cc1 + hydrogen atom, [H]	112.9
C-H	NC(=O)CC(O)Cc1c[c]ccc1 + hydrogen atom, [H]	112.5
C-H	NC(=O)CC(O)Cc1[c]cccc1 + hydrogen atom, [H]	112.5
O-H	NC(=O)CC([O])Cc1ccccc1 + hydrogen atom, [H]	107.6
C-C	[CH2]C(O)CC(N)=O + phenyl radical, [c]1ccccc1	104.6
C-N	amino radical, [NH2] + O=[C]CC(O)Cc1ccccc1	100.7
C-O	NC(=O)C[CH]Cc1ccccc1 + hydroxyl radical, [OH]	98.2
C-H	NC(=O)[CH]C(O)Cc1ccccc1 + hydrogen atom, [H]	97.2
C-H	NC(=O)C[C](O)Cc1ccccc1 + hydrogen atom, [H]	93.0
C-C	N[C]=O + [CH2]C(O)Cc1ccccc1	90.8
C-H	NC(=O)CC(O)[CH]c1ccccc1 + hydrogen atom, [H]	90.0
C-C	[CH2]C(N)=O + O[CH]Cc1ccccc1	86.7
C-C	NC(=O)C[CH]O + benzyl radical, [CH2]c1ccccc1	74.8

### C#Cc1cscc1Cl

bond	radicals formed	bond dissociation enthalpy (kcal/mol)
C-C	[C]#C + Clc1[c]csc1	143.2
C-H	[C]#Cc1cscc1Cl + hydrogen atom, [H]	130.5
C-H	C#Cc1cs[c]c1Cl + hydrogen atom, [H]	119.7
C-H	C#Cc1[c]scc1Cl + hydrogen atom, [H]	118.9
C-Cl	C#Cc1[c]csc1 + chlorine atom, [Cl]	98.3

### C1=CC(c2cccs2)C=CC1

bond	radicals formed	bond dissociation enthalpy (kcal/mol)
C-H	[c]1ccc(C2C=CCC=C2)s1 + hydrogen atom, [H]	117.3
C-H	[c]1ccsc1C1C=CCC=C1 + hydrogen atom, [H]	115.4
C-H	[c]1csc(C2C=CCC=C2)c1 + hydrogen atom, [H]	115.2
C-H	[C]1=CCC=CC1c1cccs1 + hydrogen atom, [H]	110.7
C-H	[C]1=CC(c2cccs2)C=CC1 + hydrogen atom, [H]	109.8
C-C	[CH]1C=CCC=C1 + [c]1cccs1	83.3
C-H	[CH]1C=CC(c2cccs2)C=C1 + hydrogen atom, [H]	76.2
C-H	C1=C[C](c2cccs2)C=CC1 + hydrogen atom, [H]	67.5